**Calculated conformers (gas phase, atoms numbered as in the SMILES, hydrogens last, ±0.1 kcal/mol)**

**C#Cc1conc1C(=O)N[C@]12CC[C@H](C(=O)OC)CC[C@]1(SC)C2**

| conformer | shape | ΔE (kcal/mol) |
| --- | --- | --- |
| 1 | N6-C7-C8-O9 172°; C7-C8-N10-C11 173°; C8-N10-C11-C12 -94°; C13-C14-C15-O16 -96°; C14-C15-O17-C18 -177° | 0.00 |
| 2 | N6-C7-C8-O9 -176°; C7-C8-N10-C11 175°; C8-N10-C11-C12 -94°; C13-C14-C15-O16 -39°; C14-C15-O17-C18 177° | 0.12 |
| 3 | N6-C7-C8-O9 179°; C7-C8-N10-C11 174°; C8-N10-C11-C12 -92°; C13-C14-C15-O16 -51°; C14-C15-O17-C18 178° | 0.16 |
| 4 | N6-C7-C8-O9 177°; C7-C8-N10-C11 174°; C8-N10-C11-C12 -91°; C13-C14-C15-O16 112°; C14-C15-O17-C18 179° | 0.59 |
| 5 | N6-C7-C8-O9 -178°; C7-C8-N10-C11 174°; C8-N10-C11-C12 -92°; C13-C14-C15-O16 109°; C14-C15-O17-C18 179° | 0.62 |

**C#Cc1conc1C(=O)N[C@]12CC[C@H](C(=O)OC)CC[C@@]1(SC)C2**

| conformer | shape | ΔE (kcal/mol) |
| --- | --- | --- |
| 1 | N6-C7-C8-O9 178°; C7-C8-N10-C11 -175°; C8-N10-C11-C12 -74°; C13-C14-C15-O16 -101°; C14-C15-O17-C18 -177° | 0.00 |
| 2 | N6-C7-C8-O9 -32°; C7-C8-N10-C11 171°; C8-N10-C11-C12 -71°; C13-C14-C15-O16 -44°; C14-C15-O17-C18 177° | 0.77 |
| 3 | N6-C7-C8-O9 -179°; C7-C8-N10-C11 -173°; C8-N10-C11-C12 -72°; C13-C14-C15-O16 -45°; C14-C15-O17-C18 177° | 1.01 |
| 4 | N6-C7-C8-O9 -36°; C7-C8-N10-C11 171°; C8-N10-C11-C12 -67°; C13-C14-C15-O16 -47°; C14-C15-O17-C18 177° | 1.13 |
| 5 | N6-C7-C8-O9 178°; C7-C8-N10-C11 -172°; C8-N10-C11-C12 -68°; C13-C14-C15-O16 -112°; C14-C15-O17-C18 -178° | 3.21 |

**C#Cc1conc1C(=O)N[C@]12CC[C@@H](C(=O)OC)CC[C@]1(SC)C2**

| conformer | shape | ΔE (kcal/mol) |
| --- | --- | --- |
| 1 | N6-C7-C8-O9 177°; C7-C8-N10-C11 177°; C8-N10-C11-C12 -85°; C13-C14-C15-O16 86°; C14-C15-O17-C18 176° | 0.00 |
| 2 | N6-C7-C8-O9 177°; C7-C8-N10-C11 176°; C8-N10-C11-C12 -83°; C13-C14-C15-O16 93°; C14-C15-O17-C18 176° | 0.01 |
| 3 | N6-C7-C8-O9 -177°; C7-C8-N10-C11 178°; C8-N10-C11-C12 -84°; C13-C14-C15-O16 32°; C14-C15-O17-C18 -177° | 0.10 |
| 4 | N6-C7-C8-O9 -179°; C7-C8-N10-C11 177°; C8-N10-C11-C12 -83°; C13-C14-C15-O16 -124°; C14-C15-O17-C18 179° | 0.53 |
| 5 | N6-C7-C8-O9 178°; C7-C8-N10-C11 176°; C8-N10-C11-C12 -86°; C13-C14-C15-O16 -127°; C14-C15-O17-C18 179° | 0.54 |

**COC(=O)/C=C/C(=O)CC(C)(C)C**

| conformer | shape | ΔE (kcal/mol) |
| --- | --- | --- |
| 1 | C1-O2-C3-O4 0°; O2-C3-C5-C6 -180°; C5-C6-C7-O8 -1°; C6-C7-C9-C10 -180°; C7-C9-C10-C11 -61° | 0.00 |
| 2 | C1-O2-C3-O4 0°; O2-C3-C5-C6 180°; C5-C6-C7-O8 1°; C6-C7-C9-C10 -93°; C7-C9-C10-C11 176° | 0.06 |
| 3 | C1-O2-C3-O4 0°; O2-C3-C5-C6 180°; C5-C6-C7-O8 -180°; C6-C7-C9-C10 180°; C7-C9-C10-C11 62° | 0.38 |
| 4 | C1-O2-C3-O4 0°; O2-C3-C5-C6 -178°; C5-C6-C7-O8 178°; C6-C7-C9-C10 -100°; C7-C9-C10-C11 178° | 0.41 |
| 5 | C1-O2-C3-O4 0°; O2-C3-C5-C6 0°; C5-C6-C7-O8 0°; C6-C7-C9-C10 -180°; C7-C9-C10-C11 61° | 0.76 |

**COC(=O)/C=C\C(=O)CC(C)(C)C**

| conformer | shape | ΔE (kcal/mol) |
| --- | --- | --- |
| 1 | C1-O2-C3-O4 1°; O2-C3-C5-C6 178°; C5-C6-C7-O8 -100°; C6-C7-C9-C10 -176°; C7-C9-C10-C11 -64° | 0.00 |
| 2 | C1-O2-C3-O4 1°; O2-C3-C5-C6 174°; C5-C6-C7-O8 -96°; C6-C7-C9-C10 -176°; C7-C9-C10-C11 -64° | 0.05 |
| 3 | C1-O2-C3-O4 1°; O2-C3-C5-C6 -179°; C5-C6-C7-O8 -110°; C6-C7-C9-C10 98°; C7-C9-C10-C11 -172° | 0.34 |
| 4 | C1-O2-C3-O4 0°; O2-C3-C5-C6 175°; C5-C6-C7-O8 115°; C6-C7-C9-C10 -95°; C7-C9-C10-C11 55° | 0.36 |

**CC(=O)ONC(=S)NC(C)(C)C**

| conformer | shape | ΔE (kcal/mol) |
| --- | --- | --- |
| 1 | C1-C2-O4-N5 179°; C2-O4-N5-C6 -114°; O4-N5-C6-S7 160°; N5-C6-N8-C9 -174°; C6-N8-C9-C10 180° | 0.00 |
| 2 | C1-C2-O4-N5 -170°; C2-O4-N5-C6 -97°; O4-N5-C6-S7 -129°; N5-C6-N8-C9 179°; C6-N8-C9-C10 177°; hydrogen bond N8-H···O3 1.98 Å | 1.10 |
| 3 | C1-C2-O4-N5 -4°; C2-O4-N5-C6 -119°; O4-N5-C6-S7 -161°; N5-C6-N8-C9 177°; C6-N8-C9-C10 62° | 2.06 |
| 4 | C1-C2-O4-N5 -170°; C2-O4-N5-C6 86°; O4-N5-C6-S7 6°; N5-C6-N8-C9 -16°; C6-N8-C9-C10 -58° | 4.02 |